Calculated acidities (isolated molecules, 298.15 K, ±0.6 kcal/mol):

O=[N+]([O-])CC=Cc1cccc(O)c1:

ion formed: atom, deprotonation enthalpy (kcal/mol)
- O=[N+]([O-])[CH-]C=Cc1cccc(O)c1: C, 334.1
- O=[N+]([O-])CC=Cc1cccc([O-])c1: O, 340.3

O=[N+]([O-])CC=Cc1cccc(S)c1:

- O=[N+]([O-])CC=Cc1cccc([S-])c1: S, 332.3
- O=[N+]([O-])[CH-]C=Cc1cccc(S)c1: C, 333.0

O=[N+]([O-])c1cccc(C=CCCO)c1:

- O=[N+]([O-])c1cccc(C=CCC[O-])c1: O, 360.6

O=[N+]([O-])c1cccc(C=CCO)c1:

- O=[N+]([O-])c1cccc(C=CC[O-])c1: O, 360.9

O=[N+]([O-])c1cccc(C=CCS)c1:

- O=[N+]([O-])c1cccc(C=CC[S-])c1: S, 340.4